Bonds broken and formed (calculated, gas phase, 298.15 K, bond dissociation enthalpies in kcal/mol, ±0.5 kcal/mol)

C=CCCCCO + C → CCCCO + C=CC; broken C-C in C=CCCCCO 74.6, C-H in C 104.7; formed C-C in CCCCO 89.4, C-H in C=CC 87.4; ΔH 179.3 - 176.8 = 2.5 kcal/mol

C=CCCCCOC + Cl → COCCl + C=CCCC; broken C-C in C=CCCCCOC 86.7, Cl-H in Cl 103.0; formed C-Cl in COCCl 83.4, C-H in C=CCCC 101.5; ΔH 189.7 - 184.9 = 4.8 kcal/mol

C=CCCCOC + C → CCOC + C=CCC; broken C-C in C=CCCCOC 87.1, C-H in C 104.7; formed C-C in CCOC 87.2, C-H in C=CCC 101.6; ΔH 191.8 - 188.8 = 3.0 kcal/mol

C=CCCC[N+](=O)[O-] + F → O=[N+]([O-])CCF + C=CC; broken C-C in C=CCCC[N+](=O)[O-] 76.8, F-H in F 136.3; formed C-F in O=[N+]([O-])CCF 111.8, C-H in C=CC 87.4; ΔH 213.1 - 199.2 = 13.9 kcal/mol

CC#CCC + OO → CO + CCC#CO; broken C-C in CC#CCC 125.0, O-O in OO 50.1; formed C-O in CO 91.8, C-O in CCC#CO 120.3; ΔH 175.1 - 212.1 = -37.0 kcal/mol

CC#CCCC + C → CC#CCC + CC; broken C-C in CC#CCCC 77.6, C-H in C 104.7; formed C-C in CC#CCC 78.3, C-H in CC 101.0; ΔH 182.3 - 179.3 = 3.0 kcal/mol

CC#CCCCN + [H][H] → N + CC#CCCC; broken N-C in CC#CCCCN 85.7, H-H in [H][H] 104.1; formed N-H in N 107.2, C-H in CC#CCCC 101.5; ΔH 189.8 - 208.7 = -18.9 kcal/mol